Computed conformers of ClC/C(=C/c1ccco1)C1CC1 (isolated molecules, atoms numbered as in the SMILES, hydrogens last, machine-learned potential, ±0.1 kcal/mol)

conformer	shape	relative energy (kcal/mol)
1	Cl1-C2-C3-C4 107°; C3-C4-C5-C6 15°; C2-C3-C10-C11 7°	0.00
2	Cl1-C2-C3-C4 113°; C3-C4-C5-C6 17°; C2-C3-C10-C11 -126°	0.52
3	Cl1-C2-C3-C4 -108°; C3-C4-C5-C6 177°; C2-C3-C10-C11 -4°	0.81
4	Cl1-C2-C3-C4 -115°; C3-C4-C5-C6 169°; C2-C3-C10-C11 54°	1.47